# Conformers, calculated (gas phase, atoms numbered as in the SMILES, hydrogens last, from a machine-learned potential, ±0.004 eV)

## C=CO[C@@H](/C=C\Cc1ccccc1)C(C)(C)C

| conformer | shape | ΔE (eV) |
| --- | --- | --- |
| 1 | C1-C2-O3-C4 -3°; C2-O3-C4-C5 76°; O3-C4-C5-C6 -143°; C5-C6-C7-C8 129°; C6-C7-C8-C9 72° | 0.000 |
| 2 | C1-C2-O3-C4 -1°; C2-O3-C4-C5 78°; O3-C4-C5-C6 -134°; C5-C6-C7-C8 -125°; C6-C7-C8-C9 -67° | 0.012 |
| 3 | C1-C2-O3-C4 -4°; C2-O3-C4-C5 74°; O3-C4-C5-C6 24°; C5-C6-C7-C8 150°; C6-C7-C8-C9 -53° | 0.056 |

## C=CO[C@@H](/C=C/Cc1ccccc1)CF

| conformer | shape | ΔE (eV) |
| --- | --- | --- |
| 1 | C1-C2-O3-C4 -8°; C2-O3-C4-C5 81°; O3-C4-C5-C6 12°; C5-C6-C7-C8 1°; C6-C7-C8-C9 88° | 0.000 |
| 2 | C1-C2-O3-C4 -2°; C2-O3-C4-C5 79°; O3-C4-C5-C6 -132°; C5-C6-C7-C8 3°; C6-C7-C8-C9 91° | 0.019 |
| 3 | C1-C2-O3-C4 -8°; C2-O3-C4-C5 83°; O3-C4-C5-C6 2°; C5-C6-C7-C8 117°; C6-C7-C8-C9 97° | 0.046 |
| 4 | C1-C2-O3-C4 -5°; C2-O3-C4-C5 80°; O3-C4-C5-C6 8°; C5-C6-C7-C8 -1°; C6-C7-C8-C9 -86° | 0.057 |
| 5 | C1-C2-O3-C4 -7°; C2-O3-C4-C5 80°; O3-C4-C5-C6 7°; C5-C6-C7-C8 117°; C6-C7-C8-C9 105° | 0.081 |

## C=CO[C@@H](/C=C\Cc1ccccc1)CF

| conformer | shape | ΔE (eV) |
| --- | --- | --- |
| 1 | C1-C2-O3-C4 0°; C2-O3-C4-C5 76°; O3-C4-C5-C6 -148°; C5-C6-C7-C8 130°; C6-C7-C8-C9 -36° | 0.000 |
| 2 | C1-C2-O3-C4 -2°; C2-O3-C4-C5 78°; O3-C4-C5-C6 -138°; C5-C6-C7-C8 -109°; C6-C7-C8-C9 94° | 0.004 |
| 3 | C1-C2-O3-C4 1°; C2-O3-C4-C5 157°; O3-C4-C5-C6 -136°; C5-C6-C7-C8 -126°; C6-C7-C8-C9 -112° | 0.036 |
| 4 | C1-C2-O3-C4 0°; C2-O3-C4-C5 77°; O3-C4-C5-C6 -132°; C5-C6-C7-C8 -120°; C6-C7-C8-C9 65° | 0.049 |
| 5 | C1-C2-O3-C4 1°; C2-O3-C4-C5 73°; O3-C4-C5-C6 -151°; C5-C6-C7-C8 81°; C6-C7-C8-C9 -127° | 0.050 |

## C=CO[C@@H](/C=C/Cc1ccccc1)SC

| conformer | shape | ΔE (eV) |
| --- | --- | --- |
| 1 | C1-C2-O3-C4 4°; C2-O3-C4-C5 160°; O3-C4-C5-C6 10°; C5-C6-C7-C8 -114°; C6-C7-C8-C9 80° | 0.000 |
| 2 | C1-C2-O3-C4 170°; C2-O3-C4-C5 172°; O3-C4-C5-C6 11°; C5-C6-C7-C8 -114°; C6-C7-C8-C9 76° | 0.001 |
| 3 | C1-C2-O3-C4 4°; C2-O3-C4-C5 160°; O3-C4-C5-C6 6°; C5-C6-C7-C8 -2°; C6-C7-C8-C9 -87° | 0.003 |
| 4 | C1-C2-O3-C4 177°; C2-O3-C4-C5 169°; O3-C4-C5-C6 7°; C5-C6-C7-C8 0°; C6-C7-C8-C9 90° | 0.007 |
| 5 | C1-C2-O3-C4 -8°; C2-O3-C4-C5 81°; O3-C4-C5-C6 14°; C5-C6-C7-C8 3°; C6-C7-C8-C9 -88° | 0.040 |

## C=CO[C@@H](/C=C\Cl)C(N)=O

| conformer | shape | ΔE (eV) |
| --- | --- | --- |
| 1 | C1-C2-O3-C4 -1°; C2-O3-C4-C5 78°; O3-C4-C5-C6 -134°; O3-C4-C8-N9 -6°; C4-C8-N9-H17 177° | 0.000 |
| 2 | C1-C2-O3-C4 6°; C2-O3-C4-C5 165°; O3-C4-C5-C6 -130°; O3-C4-C8-N9 -31°; C4-C8-N9-H17 174° | 0.025 |
| 3 | C1-C2-O3-C4 -165°; C2-O3-C4-C5 72°; O3-C4-C5-C6 -110°; O3-C4-C8-N9 13°; C4-C8-N9-H17 -179° | 0.051 |
| 4 | C1-C2-O3-C4 1°; C2-O3-C4-C5 169°; O3-C4-C5-C6 -145°; O3-C4-C8-N9 156°; C4-C8-N9-H17 13° | 0.073 |
| 5 | C1-C2-O3-C4 168°; C2-O3-C4-C5 161°; O3-C4-C5-C6 -130°; O3-C4-C8-N9 -18°; C4-C8-N9-H17 10° | 0.093 |

18
C=CO[C@@H](/C=C\Cl)C(N)=O conformer 1, 0.000 eV
C -1.66 -0.67 -1.71
C -0.97 0.46 -1.76
O -0.13 0.97 -0.81
C 0.02 0.22 0.39
C 0.93 -0.95 0.17
C 0.72 -2.20 0.57
Cl -0.70 -2.72 1.39
C 0.61 1.13 1.47
N 0.97 2.36 1.06
O 0.75 0.71 2.60
H -2.29 -0.91 -2.56
H -1.63 -1.37 -0.89
H -1.01 1.13 -2.60
H -0.95 -0.11 0.76
H 1.86 -0.74 -0.34
H 1.43 -3.00 0.39
H 1.31 3.01 1.75
H 0.74 2.67 0.13

18
C=CO[C@@H](/C=C\Cl)C(N)=O conformer 2, 0.025 eV
C 0.39 -0.20 2.48
C 1.26 0.38 1.64
O 1.09 0.60 0.30
C -0.19 0.29 -0.22
C -0.28 0.94 -1.56
C -1.28 1.71 -1.98
Cl -2.66 2.12 -1.04
C -0.40 -1.22 -0.37
N 0.72 -1.92 -0.65
O -1.52 -1.70 -0.32
H -0.57 -0.58 2.18
H 0.68 -0.29 3.51
H 2.22 0.74 1.96
H -0.97 0.66 0.44
H 0.53 0.75 -2.25
H -1.30 2.14 -2.97
H 0.66 -2.92 -0.67
H 1.62 -1.49 -0.47

18
C=CO[C@@H](/C=C\Cl)C(N)=O conformer 3, 0.051 eV
C 0.77 0.66 2.79
C 0.43 0.82 1.51
O -0.35 -0.10 0.86
C -0.36 0.03 -0.56
C 0.94 -0.43 -1.14
C 1.86 0.35 -1.69
Cl 1.70 2.06 -1.88
C -1.51 -0.79 -1.12
N -2.42 -1.21 -0.22
O -1.58 -1.00 -2.32
H 1.35 1.43 3.27
H 0.46 -0.21 3.34
H 0.73 1.67 0.92
H -0.55 1.07 -0.84
H 1.16 -1.49 -1.08
H 2.80 -0.02 -2.07
H -3.19 -1.77 -0.54
H -2.25 -1.07 0.76

18
C=CO[C@@H](/C=C\Cl)C(N)=O conformer 4, 0.073 eV
C 0.33 -2.46 0.86
C -0.59 -1.73 1.49
O -1.00 -0.46 1.19
C -0.38 0.14 0.08
C -1.16 1.39 -0.21
C -1.39 1.89 -1.41
Cl -0.82 1.16 -2.88
C 1.08 0.52 0.40
N 1.86 0.62 -0.71
O 1.47 0.72 1.52
H 0.52 -3.45 1.22
H 0.92 -2.10 0.03
H -1.15 -2.10 2.33
H -0.41 -0.53 -0.78
H -1.54 1.92 0.65
H -1.94 2.80 -1.58
H 1.45 0.65 -1.62
H 2.77 1.04 -0.59

## C=CO[C@@H](/C=C/Cl)C1CC1

| conformer | shape | ΔE (eV) |
| --- | --- | --- |
| 1 | C1-C2-O3-C4 -7°; C2-O3-C4-C5 81°; O3-C4-C5-C6 6°; O3-C4-C8-C9 153° | 0.000 |
| 2 | C1-C2-O3-C4 -8°; C2-O3-C4-C5 83°; O3-C4-C5-C6 6°; O3-C4-C8-C9 -36° | 0.027 |
| 3 | C1-C2-O3-C4 -2°; C2-O3-C4-C5 76°; O3-C4-C5-C6 -140°; O3-C4-C8-C9 -161° | 0.038 |
| 4 | C1-C2-O3-C4 -1°; C2-O3-C4-C5 80°; O3-C4-C5-C6 118°; O3-C4-C8-C9 -37° | 0.057 |
| 5 | C1-C2-O3-C4 10°; C2-O3-C4-C5 145°; O3-C4-C5-C6 -2°; O3-C4-C8-C9 -46° | 0.060 |